**Calculated conformers (isolated molecules, atoms numbered as in the SMILES, hydrogens last, ±0.4 kJ/mol)**

N#C/C=C/[C@H](O)[N+](=O)[O-]

conformer: shape, energy above the lowest (kJ/mol)
1: C3-C4-C5-O6 -3°; C4-C5-O6-H13 -101°; C4-C5-N7-O8 -68°; hydrogen bond O6-H···O9 1.97 Å, 0.0
2: C3-C4-C5-O6 -130°; C4-C5-O6-H13 -81°; C4-C5-N7-O8 -83°, 6.1

C(C[C@H]1CCN1)CN1CC[C@@H]2CC[C@@H]2CC1

1: C7-C1-C2-C3 176°; C1-C2-C3-C4 -171°; C2-C1-C7-N8 178°; C1-C7-N8-C9 -68°, 0.0
2: C7-C1-C2-C3 58°; C1-C2-C3-C4 67°; C2-C1-C7-N8 48°; C1-C7-N8-C9 -169°, 2.7
3: C7-C1-C2-C3 73°; C1-C2-C3-C4 65°; C2-C1-C7-N8 -71°; C1-C7-N8-C9 -74°, 4.9
4: C7-C1-C2-C3 -65°; C1-C2-C3-C4 94°; C2-C1-C7-N8 71°; C1-C7-N8-C9 75°, 6.9
5: C7-C1-C2-C3 -180°; C1-C2-C3-C4 -169°; C2-C1-C7-N8 -171°; C1-C7-N8-C9 -66°, 10.3